## Calculated bonds broken and formed (gas phase, 298.15 K, bond dissociation enthalpies in kcal/mol, machine-learned potential, ±0.6 kcal/mol)

C=CCOC(=O)C(O)C(=O)O + C (methane) → CC(O)C(=O)O (lactic acid) + C=CCOC=O: ΔH 4.8 kcal/mol
  broken: C-C in C=CCOC(=O)C(O)C(=O)O 75.0, C-H in C (methane) 104.7
  formed: C-C in CC(O)C(=O)O (lactic acid) 75.9, C-H in C=CCOC=O 99.0

O=C(OC1(C(=O)OCBr)CCCCCC1)C1CNCCCO1 + Cl (hydrogen chloride) → O=C(OC1(C(=O)OCCl)CCCCCC1)C1CNCCCO1 + Br (hydrogen bromide): ΔH 3.0 kcal/mol
  broken: C-Br in O=C(OC1(C(=O)OCBr)CCCCCC1)C1CNCCCO1 68.2, Cl-H in Cl (hydrogen chloride) 103.0
  formed: C-Cl in O=C(OC1(C(=O)OCCl)CCCCCC1)C1CNCCCO1 81.0, Br-H in Br (hydrogen bromide) 87.2

CSc1ccc2ccc(CO)nc2c1 + Br (hydrogen bromide) → CBr (bromomethane) + OCc1ccc2ccc(S)cc2n1: ΔH 4.7 kcal/mol
  broken: C-S in CSc1ccc2ccc(CO)nc2c1 69.0, Br-H in Br (hydrogen bromide) 87.2
  formed: C-Br in CBr (bromomethane) 70.2, S-H in OCc1ccc2ccc(S)cc2n1 81.3